# Geometry of N#Cc1ccc(-c2ncccc2N)cc1, C12H9N3 (calculated, isolated molecules, Å, at the energy minimum)

24
N#Cc1ccc(-c2ncccc2N)cc1 C12H9N3
H -0.0414 -0.9373 -1.8813
C 0.8433 -1.4244 2.8554
C 2.1390 -1.7994 2.5205
H 3.2665 -0.4240 -0.9601
H -1.2213 1.4029 1.4970
N 0.0378 -0.7929 2.0065
C -0.6466 -0.1521 -1.4509
C -1.5909 0.4919 -2.2381
H -1.7154 0.2222 -3.2767
C 0.4790 -0.5093 0.7745
C -3.3600 2.1621 -2.4992
C -2.2589 1.8234 -0.3326
C -1.3213 1.1684 0.4477
N 2.2634 -0.5010 -0.9165
H 1.8163 0.2919 -1.3481
C 2.6142 -1.4827 1.2614
C 1.7885 -0.8141 0.3572
H 0.4366 -1.6359 3.8349
N -4.1374 2.7053 -3.1643
H -2.8895 2.5904 0.0927
C -0.4956 0.1831 -0.1024
C -2.3931 1.4879 -1.6823
H 2.7623 -2.3165 3.2350
H 3.6244 -1.7398 0.9696

Rotational constants (GHz): 1.906, 0.309, 0.275